# Calculated reaction energies (isolated molecules, 298.15 K, ±3 kJ/mol)

| reaction | ΔH (kJ/mol) | ΔG (kJ/mol) |
| --- | --- | --- |
| C=Cc1ncc(SC)cn1 + [H][H] (hydrogen) → CCc1ncc(SC)cn1 | -118 | -84 |
| C=Cc1ncc(SC)cn1 + ClCl (chlorine) → C=Cc1ncc(SCCl)cn1 + Cl (hydrogen chloride) | -111 | -109 |